Computed enthalpies of homolysis of C1CC2CCOC2C1 (isolated molecules, 298.15 K, from a machine-learned potential, ±0.5 kcal/mol):

| bond | radicals formed | enthalpy of homolysis (kcal/mol) |
| --- | --- | --- |
| C-H | [CH]1CC2CCCC2O1 + hydrogen atom ([H]) | 94.3 |
| C-H | C1C[C]2OCCC2C1 + hydrogen atom ([H]) | 96.2 |
| C-H | [CH]1CCC2OCCC12 + hydrogen atom ([H]) | 98.0 |
| C-H | [CH]1COC2CCCC12 + hydrogen atom ([H]) | 99.0 |
| C-H | [CH]1CC2CCOC2C1 + hydrogen atom ([H]) | 99.6 |
| C-H | [CH]1CCC2CCOC12 + hydrogen atom ([H]) | 99.6 |
| C-H | C1C[C]2CCOC2C1 + hydrogen atom ([H]) | 100.4 |